Electron affinities of radicals (computed, gas phase, 298.15 K, machine-learned potential, ±2 kJ/mol):

radical	anion	electron affinity (kJ/mol)
C=NOC(=O)[CH]Cl	C=NOC(=O)[CH-]Cl	207
C=COCC(=C)[NH]	C=COCC(=C)[NH-]	145
O=C[C]1CCN(C=O)C1	O=C[C-]1CCN(C=O)C1	209
[C]#CC=CCO	[C-]#CC=CCO	328
C#CC=CC[O]	C#CC=CC[O-]	221
C[C](N)C(=O)NCCN	C[C-](N)C(=O)NCCN	104
CC([NH])C(=O)NCCN	CC([NH-])C(=O)NCCN	159
CC(N)C(=O)[N]CCN	CC(N)C(=O)[N-]CCN	291
CC(N)C(=O)NCC[NH]	CC(N)C(=O)NCC[NH-]	140